Tautomers, calculated (isolated molecules, 298.15 K, ±0.4 kcal/mol):

tautomer A: tautomer B; ΔH (A to B) (kcal/mol); ΔG (A to B) (kcal/mol)
- ON=Cc1ncco1: O=NCc1ncco1; 16.2; 15.2
- ON=Cc1ncco1: O=NC=C1NC=CO1; 22.9; 22.4
- ON=Cc1ncco1: ON=C=C1NC=CO1; 46.9; 45.2
- C=C(CC(C)=O)C1CO1: CC(=O)C=C(C)C1CO1; -3.3; -3.0
- C=C(CC(C)=O)C1CO1: C=C(O)CC(=C)C1CO1; 11.3; 12.5
- C=C(CC(C)=O)C1CO1: C=C(O)C=C(C)C1CO1; 8.6; 9.8
- C=C(CC(C)=O)C1CO1: C=C(C=C(C)O)C1CO1; 5.9; 6.9
- O=C(NBr)NCO: OCNC(O)=NBr; 8.6; 8.6
- O=C(NBr)NCO: OCN=C(O)NBr; 17.7; 18.1
- NCNC(=O)CC(N)=O: NCNC(O)=CC(N)=O; 10.6; 10.9
- NCNC(=O)CC(N)=O: NCNC(=O)C=C(N)O; 8.0; 8.7
- NCNC(=O)CC(N)=O: N=C(O)CC(O)=NCN; 25.4; 26.0
- NCNC(=O)CC(N)=O: N=C(O)CC(=O)NCN; 12.2; 12.6
- C=CC=CC(=C)O: C=CC=CC(C)=O; -9.9; -10.5
- NC(N)C(=O)OCC=O: NC(N)C(=O)OC=CO; 7.7; 7.5
- NC(N)C(=O)OCC=O: N=C(N)C(O)OCC=O; 7.5; 7.8
- NC(N)C(=O)OCC=O: N=C(N)C(O)OC=CO; 11.9; 13.1
- NC(N)C(=O)OCC=O: NC(N)=C(O)OC=CO; 28.2; 27.9
- COCC(C)[N+](=O)[O-]: COCC(C)=[N+]([O-])O; 12.1; 11.7
- CSc1cccc(S)n1: CSc1cccc(=S)[nH]1; 5.1; 5.3
- Fc1cc(S)on1: FC1=NOC(=S)C1; 6.8; 7.7
- Fc1cc(S)on1: Fc1cc(=S)o[nH]1; 11.0; 12.1
- COCc1cnc[nH]1: COCc1c[nH]cn1; 0.3; 0.1
- CC(=O)NC(C)=S: C=C(O)N=C(C)S; 24.8; 25.1
- CC(=O)NC(C)=S: CC(=O)N=C(C)S; 8.4; 8.1
- CC(=O)NC(C)=S: CC(=S)N=C(C)O; 8.5; 8.7